Isomers of C3H6O3S, computed (gas phase, 298.15 K, machine-learned potential, ±0.7 kJ/mol)

{"isomer": "CS(=O)(=O)/C=C\\O", "delta_h_relative_to_the_lowest_isomer_listed_kj_per_mol": 0}
{"isomer": "CS(=O)(=O)/C=C/O", "delta_h_relative_to_the_lowest_isomer_listed_kj_per_mol": 21}